Bond lengths and angles (calculated, isolated molecules, atoms numbered as in the SMILES, hydrogens last)

C#Cc1ccc(F)o1

bond   length (Å)
C1#C2  1.207
C2-C3  1.410
C3:C4  1.360
C4:C5  1.432
C5:C6  1.350
C6-F7  1.308
C6:O8  1.335
O8:C3  1.381

angle     value (degrees)
C1-C2-C3  179.2
C2-C3-C4  133.0
C2-C3-O8  117.3
C4-C3-O8  109.7
C3-C4-C5  107.1
C4-C5-C6  104.1
C5-C6-F7  131.7
C5-C6-O8  113.7
F7-C6-O8  114.6
C6-O8-C3  105.4

C=Cc1ccc(C=C)o1

bond   length (Å)
C1=C2  1.338
C2-C3  1.442
C3:C4  1.365
C4:C5  1.424
C5:C6  1.365
C6-C7  1.442
C7=C8  1.338
C6:O9  1.363
O9:C3  1.363

angle     value (degrees)
C1-C2-C3  124.8
C2-C3-C4  131.7
C2-C3-O9  118.4
C4-C3-O9  109.9
C3-C4-C5  106.4
C4-C5-C6  106.4
C5-C6-C7  131.7
C5-C6-O9  109.9
C7-C6-O9  118.5
C6-C7-C8  124.8
C6-O9-C3  107.4

C=Cc1ccc(CC)o1

bond   length (Å)
C1=C2  1.338
C2-C3  1.443
C3:C4  1.362
C4:C5  1.430
C5:C6  1.358
C6-C7  1.484
C7-C8  1.527
C6:O9  1.365
O9:C3  1.366

angle     value (degrees)
C1-C2-C3  124.9
C2-C3-C4  131.9
C2-C3-O9  118.4
C4-C3-O9  109.7
C3-C4-C5  106.5
C4-C5-C6  106.5
C5-C6-C7  133.8
C5-C6-O9  109.9
C7-C6-O9  116.3
C6-C7-C8  112.7
C6-O9-C3  107.4

C=Cc1ccc(N(C)C)o1

bond    length (Å)
C1=C2   1.339
C2-C3   1.439
C3:C4   1.360
C4:C5   1.431
C5:C6   1.365
C6-N7   1.377
N7-C8   1.448
N7-C9   1.456
C6:O10  1.355
O10:C3  1.377

angle      value (degrees)
C1-C2-C3   125.3
C2-C3-C4   132.5
C2-C3-O10  118.1
C4-C3-O10  109.3
C3-C4-C5   107.2
C4-C5-C6   105.5
C5-C6-N7   133.0
C5-C6-O10  110.9
N7-C6-O10  116.1
C6-N7-C8   113.4
C6-N7-C9   115.7
C8-N7-C9   113.7
C6-O10-C3  107.1

C=Cc1ccc(O)o1

bond   length (Å)
C1=C2  1.339
C2-C3  1.439
C3:C4  1.360
C4:C5  1.433
C5:C6  1.354
C6-O7  1.338
C6:O8  1.348
O8:C3  1.382

angle     value (degrees)
C1-C2-C3  125.4
C2-C3-C4  132.8
C2-C3-O8  118.2
C4-C3-O8  109.0
C3-C4-C5  107.6
C4-C5-C6  104.7
C5-C6-O7  131.2
C5-C6-O8  112.3
O7-C6-O8  116.5
C6-O8-C3  106.5

CC(=O)Nc1ccc(Br)o1

bond    length (Å)
C1-C2   1.506
C2=O3   1.213
C2-N4   1.372
N4-C5   1.383
C5:C6   1.355
C6:C7   1.439
C7:C8   1.350
C8-Br9  1.850
C8:O10  1.365
O10:C5  1.361

angle       value (degrees)
C1-C2-O3    123.0
C1-C2-N4    114.9
O3-C2-N4    122.0
C2-N4-C5    123.7
N4-C5-C6    135.2
N4-C5-O10   113.1
C6-C5-O10   111.8
C5-C6-C7    105.2
C6-C7-C8    106.2
C7-C8-Br9   132.7
C7-C8-O10   111.2
Br9-C8-O10  116.1
C8-O10-C5   105.6